Conformers, computed (gas phase, atoms numbered as in the SMILES, hydrogens last, machine-learned potential, ±0.1 kcal/mol)

**CC(=O)C(=O)/C=C\[C@@H](O)c1ccc(F)cc1**

conformer: shape | energy above the lowest (kcal/mol)
- 1: C1-C2-C4-O5 10°; C2-C4-C6-C7 162°; C6-C7-C8-O9 74°; C7-C8-O9-H23 -72°; C7-C8-C10-C11 -111°; hydrogen bond O9-H···O5 2.02 Å | 0.00
- 2: C1-C2-C4-O5 -5°; C2-C4-C6-C7 -169°; C6-C7-C8-O9 146°; C7-C8-O9-H23 177°; C7-C8-C10-C11 106° | 0.08
- 3: C1-C2-C4-O5 -2°; C2-C4-C6-C7 -170°; C6-C7-C8-O9 148°; C7-C8-O9-H23 174°; C7-C8-C10-C11 -71° | 0.11
- 4: C1-C2-C4-O5 -2°; C2-C4-C6-C7 -173°; C6-C7-C8-O9 149°; C7-C8-O9-H23 175°; C7-C8-C10-C11 -71° | 0.11

**CC(=O)C(=O)/C=C/CO**

- 1: C1-C2-C4-O5 -2°; C2-C4-C6-C7 179°; C6-C7-C8-O9 3°; C7-C8-O9-H17 64° | 0.00
- 2: C1-C2-C4-O5 0°; C2-C4-C6-C7 -180°; C6-C7-C8-O9 0°; C7-C8-O9-H17 -180° | 0.31
- 3: C1-C2-C4-O5 -1°; C2-C4-C6-C7 178°; C6-C7-C8-O9 125°; C7-C8-O9-H17 -62° | 0.69
- 4: C1-C2-C4-O5 31°; C2-C4-C6-C7 5°; C6-C7-C8-O9 3°; C7-C8-O9-H17 69° | 1.18
- 5: C1-C2-C4-O5 -28°; C2-C4-C6-C7 -5°; C6-C7-C8-O9 1°; C7-C8-O9-H17 -179° | 1.38

**CC(=O)[C@@H](O)/C=C/C(=O)[C@@H]1CO1**

- 1: C1-C2-C4-O5 -179°; C2-C4-O5-H17 -3°; C2-C4-C6-C7 -117°; C6-C7-C8-O9 1°; C7-C8-C10-C11 46°; hydrogen bond O5-H···O3 1.97 Å | 0.00
- 2: C1-C2-C4-O5 -178°; C2-C4-O5-H17 -3°; C2-C4-C6-C7 111°; C6-C7-C8-O9 8°; C7-C8-C10-C11 46°; hydrogen bond O5-H···O3 1.97 Å | 0.82
- 3: C1-C2-C4-O5 -176°; C2-C4-O5-H17 -4°; C2-C4-C6-C7 109°; C6-C7-C8-O9 173°; C7-C8-C10-C11 145°; hydrogen bond O5-H···O3 1.97 Å | 3.11
- 4: C1-C2-C4-O5 161°; C2-C4-O5-H17 22°; C2-C4-C6-C7 -6°; C6-C7-C8-O9 174°; C7-C8-C10-C11 141°; hydrogen bond O5-H···O3 2.06 Å | 6.35

**CC(=O)[C@@H](O)/C=C/C(=O)[C@H]1CO1**

- 1: C1-C2-C4-O5 -178°; C2-C4-O5-H17 -2°; C2-C4-C6-C7 -115°; C6-C7-C8-O9 -4°; C7-C8-C10-C11 -44°; hydrogen bond O5-H···O3 1.97 Å | 0.00
- 2: C1-C2-C4-O5 -180°; C2-C4-O5-H17 -1°; C2-C4-C6-C7 105°; C6-C7-C8-O9 -1°; C7-C8-C10-C11 -49°; hydrogen bond O5-H···O3 1.97 Å | 1.51
- 3: C1-C2-C4-O5 -178°; C2-C4-O5-H17 -3°; C2-C4-C6-C7 111°; C6-C7-C8-O9 9°; C7-C8-C10-C11 142°; hydrogen bond O5-H···O3 1.97 Å | 3.65
- 4: C1-C2-C4-O5 175°; C2-C4-O5-H17 3°; C2-C4-C6-C7 105°; C6-C7-C8-O9 -179°; C7-C8-C10-C11 -133°; hydrogen bond O5-H···O3 1.97 Å | 4.49

**CC(=O)[C@@H](O)/C=C\C(=O)[C@@H]1CO1**

- 1: C1-C2-C4-O5 177°; C2-C4-O5-H17 1°; C2-C4-C6-C7 97°; C6-C7-C8-O9 -12°; C7-C8-C10-C11 50°; hydrogen bond O5-H···O3 1.94 Å | 0.00
- 2: C1-C2-C4-O5 26°; C2-C4-O5-H17 -166°; C2-C4-C6-C7 171°; C6-C7-C8-O9 16°; C7-C8-C10-C11 47°; hydrogen bond O5-H···O9 1.90 Å | 1.23
- 3: C1-C2-C4-O5 26°; C2-C4-O5-H17 -162°; C2-C4-C6-C7 74°; C6-C7-C8-O9 32°; C7-C8-C10-C11 50° | 4.48

**CC(=O)[C@@H](O)/C=C\C(=O)P(C)C**

- 1: C1-C2-C4-O5 177°; C2-C4-O5-H17 0°; C2-C4-C6-C7 100°; C6-C7-C8-O9 -23°; C7-C8-P10-C11 -58°; hydrogen bond O5-H···O3 1.94 Å | 0.00
- 2: C1-C2-C4-O5 177°; C2-C4-O5-H17 1°; C2-C4-C6-C7 97°; C6-C7-C8-O9 -13°; C7-C8-P10-C11 164°; hydrogen bond O5-H···O3 1.95 Å | 0.79
- 3: C1-C2-C4-O5 26°; C2-C4-O5-H17 67°; C2-C4-C6-C7 -55°; C6-C7-C8-O9 -37°; C7-C8-P10-C11 -151°; hydrogen bond O5-H···O9 1.95 Å | 1.46
- 4: C1-C2-C4-O5 27°; C2-C4-O5-H17 -167°; C2-C4-C6-C7 170°; C6-C7-C8-O9 21°; C7-C8-P10-C11 58°; hydrogen bond O5-H···O9 1.90 Å | 1.65
- 5: C1-C2-C4-O5 27°; C2-C4-O5-H17 -167°; C2-C4-C6-C7 178°; C6-C7-C8-O9 7°; C7-C8-P10-C11 -60°; hydrogen bond O5-H···O9 1.85 Å | 2.19